Electron affinities of radicals, computed (gas phase, 298.15 K, ±2 kJ/mol)

{"radical": "O=C(O)C(=O)[CH]CCO", "anion": "O=C(O)C(=O)[CH-]CCO", "electron_affinity_kj_per_mol": 291}